# Computed conformers (isolated molecules, atoms numbered as in the SMILES, hydrogens last, machine-learned potential, ±0.1 kcal/mol)

## C#C[C@]1(Sc2nc([Si](C)(C)C)no2)CCSCC[C@@H]2CC[C@@H]21

conformer: shape | energy above the lowest (kcal/mol)
1: C2-C3-S4-C5 -55°; C3-S4-C5-N6 -10°; N6-C7-Si8-C9 -61° | 0.00
2: C2-C3-S4-C5 164°; C3-S4-C5-N6 -133°; N6-C7-Si8-C9 -58° | 1.09
3: C2-C3-S4-C5 -52°; C3-S4-C5-N6 168°; N6-C7-Si8-C9 167° | 1.24
4: C2-C3-S4-C5 -40°; C3-S4-C5-N6 133°; N6-C7-Si8-C9 48° | 1.44
5: C2-C3-S4-C5 -56°; C3-S4-C5-N6 -17°; N6-C7-Si8-C9 53° | 1.90

## CC(=O)CC(=O)Nc1cccc(O)c1

1: C1-C2-C4-C5 -148°; C2-C4-C5-O6 153°; C4-C5-N7-C8 -179°; C5-N7-C8-C9 -179°; C11-C12-O13-H24 -180°; hydrogen bond N7-H···O3 1.90 Å | 0.00
2: C1-C2-C4-C5 179°; C2-C4-C5-O6 -179°; C4-C5-N7-C8 180°; C5-N7-C8-C9 -180°; C11-C12-O13-H24 -180°; hydrogen bond N7-H···O3 1.86 Å | 0.19
3: C1-C2-C4-C5 140°; C2-C4-C5-O6 -146°; C4-C5-N7-C8 180°; C5-N7-C8-C9 -6°; C11-C12-O13-H24 0°; hydrogen bond N7-H···O3 1.93 Å | 0.92
4: C1-C2-C4-C5 159°; C2-C4-C5-O6 -160°; C4-C5-N7-C8 177°; C5-N7-C8-C9 177°; C11-C12-O13-H24 0°; hydrogen bond N7-H···O3 1.88 Å | 0.97
5: C1-C2-C4-C5 -141°; C2-C4-C5-O6 147°; C4-C5-N7-C8 -179°; C5-N7-C8-C9 4°; C11-C12-O13-H24 179°; hydrogen bond N7-H···O3 1.92 Å | 1.19

## C[P@](CBr)c1ncnn1CN

1: C1-P2-C3-Br4 -174°; C1-P2-C5-N6 36°; N8-N9-C10-N11 71°; N9-C10-N11-H20 -59° | 0.00
2: C1-P2-C3-Br4 -171°; C1-P2-C5-N6 29°; N8-N9-C10-N11 -67°; N9-C10-N11-H20 -62° | 0.96
3: C1-P2-C3-Br4 73°; C1-P2-C5-N6 46°; N8-N9-C10-N11 -68°; N9-C10-N11-H20 -63° | 1.32
4: C1-P2-C3-Br4 74°; C1-P2-C5-N6 50°; N8-N9-C10-N11 71°; N9-C10-N11-H20 63° | 1.33
5: C1-P2-C3-Br4 -48°; C1-P2-C5-N6 2°; N8-N9-C10-N11 95°; N9-C10-N11-H20 176° | 2.24

## COc1coc(C(=O)O)n1

1: C1-O2-C3-C4 0°; O5-C6-C7-O8 0°; C6-C7-O9-H15 0°; hydrogen bond O9-H···N10 2.16 Å | 0.00
2: C1-O2-C3-C4 180°; O5-C6-C7-O8 0°; C6-C7-O9-H15 0°; hydrogen bond O9-H···N10 2.16 Å | 0.06
3: C1-O2-C3-C4 -179°; O5-C6-C7-O8 -1°; C6-C7-O9-H15 180° | 0.52
4: C1-O2-C3-C4 -180°; O5-C6-C7-O8 -179°; C6-C7-O9-H15 -180° | 0.96
5: C1-O2-C3-C4 0°; O5-C6-C7-O8 -1°; C6-C7-O9-H15 180° | 1.33

## C[Si@](CS)(CO[C@H]1CCC[C@H](B(O)OCCO)C1)n1cnnn1

1: C1-Si2-C3-S4 -55°; Si2-C3-S4-H29 -156°; C1-Si2-C5-O6 -175°; Si2-C5-O6-C7 163°; C5-O6-C7-C8 68°; O6 on C7 equatorial; B12 on C11 axial; hydrogen bond O17-H···N21 2.01 Å | 0.00
2: C1-Si2-C3-S4 -170°; Si2-C3-S4-H29 62°; C1-Si2-C5-O6 78°; Si2-C5-O6-C7 162°; C5-O6-C7-C8 71°; O6 on C7 equatorial; B12 on C11 axial | 1.50
3: C1-Si2-C3-S4 -176°; Si2-C3-S4-H29 54°; C1-Si2-C5-O6 -27°; Si2-C5-O6-C7 -76°; C5-O6-C7-C8 159°; O6 on C7 equatorial; B12 on C11 axial | 3.88
4: C1-Si2-C3-S4 -72°; Si2-C3-S4-H29 -66°; C1-Si2-C5-O6 160°; Si2-C5-O6-C7 165°; C5-O6-C7-C8 158°; O6 on C7 equatorial; B12 on C11 axial | 4.96
5: C1-Si2-C3-S4 176°; Si2-C3-S4-H29 38°; C1-Si2-C5-O6 -168°; Si2-C5-O6-C7 -178°; C5-O6-C7-C8 75°; O6 on C7 equatorial; B12 on C11 axial | 7.36

## O=C(Cc1ccc(F)cc1)SCS

1: O1-C2-C3-C4 79°; C2-C3-C4-C5 98°; O1-C2-S11-C12 -4°; C2-S11-C12-S13 -75°; S11-C12-S13-H22 73° | 0.00
2: O1-C2-C3-C4 79°; C2-C3-C4-C5 -70°; O1-C2-S11-C12 -1°; C2-S11-C12-S13 77°; S11-C12-S13-H22 -72° | 0.09
3: O1-C2-C3-C4 -82°; C2-C3-C4-C5 -107°; O1-C2-S11-C12 2°; C2-S11-C12-S13 -78°; S11-C12-S13-H22 72° | 0.10
4: O1-C2-C3-C4 20°; C2-C3-C4-C5 -97°; O1-C2-S11-C12 1°; C2-S11-C12-S13 -78°; S11-C12-S13-H22 72° | 1.11
5: O1-C2-C3-C4 79°; C2-C3-C4-C5 -170°; O1-C2-S11-C12 -3°; C2-S11-C12-S13 -73°; S11-C12-S13-H22 76° | 1.54